## Computed proton affinities (gas phase, 298.15 K, ±0.02 eV)

### C=CC1CCN(N)C1

ion formed: atom, proton affinity (eV)
C=CC1CC[NH+](N)C1: N, 9.763
C=CC1CCN([NH3+])C1: N, 9.358

### CN(c1ccccc1)C(C=O)NCC1CCc2[nH]cnc21

CN(c1ccccc1)C(C=O)NCC1CCc2[nH]c[nH+]c21: N, 10.480
C[NH+](c1ccccc1)C(C=O)NCC1CCc2[nH]cnc21: N, 10.390
CN(c1ccccc1)C(C=O)[NH2+]CC1CCc2[nH]cnc21: N, 10.348

### O=C(O)C1CCCC(CNCOc2ccc(OC(F)(F)F)s2)C1

O=C(O)C1CCCC(C[NH2+]COc2ccc(OC(F)(F)F)s2)C1: N, 9.482
OC(=[OH+])C1CCCC(CNCOc2ccc(OC(F)(F)F)s2)C1: O, 8.336

### CCN1CCN(C#N)CC1

CC[NH+]1CCN(C#N)CC1: N, 9.530
CCN1CCN(C#[NH+])CC1: N, 9.061
CCN1CC[NH+](C#N)CC1: N, 8.467

### CSNC(=O)NS(C)=O

CSNC(=[OH+])NS(C)=O: O, 9.293
CSNC(=O)NS(C)=[OH+]: O, 9.216
C[SH+]NC(=O)NS(C)=O: S, 8.447

### NC(=O)c1ccc2nc(C(N)=O)[nH]c2c1

NC(=O)c1ccc2[nH+]c(C(N)=O)[nH]c2c1: N, 9.379
NC(=O)c1nc2ccc(C(N)=[OH+])cc2[nH]1: O, 9.293
NC(=O)c1ccc2nc(C(N)=[OH+])[nH]c2c1: O, 8.889

### CN(C)CC(=O)N(C)C[N+](=O)[O-]

CN(C[N+](=O)[O-])C(=O)C[NH+](C)C: N, 9.917

### O=P(O)(O)OCCF

OP(O)(=[OH+])OCCF: O, 8.985
O=P(O)([OH2+])OCCF: O, 7.727
O=P(O)(O)[OH+]CCF: O, 7.617

### CC(=O)NN1CCN(C(C)=O)CC1

CC(=O)NN1CCN(C(C)=[OH+])CC1: O, 9.638
CC(=O)N[NH+]1CCN(C(C)=O)CC1: N, 9.568
CC(=O)N1CCN(NC(C)=[OH+])CC1: O, 9.481

### Brc1nccc(-c2ccncc2)n1

Brc1nccc(-c2cc[nH+]cc2)n1: N, 9.606
Brc1nc(-c2ccncc2)cc[nH+]1: N, 9.195
Brc1nccc(-c2ccncc2)[nH+]1: N, 9.125

### CSc1ccc(F)nc1

CSc1ccc(F)[nH+]c1: N, 9.300
C[SH+]c1ccc(F)nc1: S, 8.353